# Bond dissociation enthalpies, calculated (gas phase, 298.15 K, ±0.5 kcal/mol)

## CSCC(N)CC#N

bond	radicals formed	bond dissociation enthalpy (kcal/mol)
C-S	[CH3] (methyl radical) + N#CCC(N)C[S]	73.9
C-S	C[S] + [CH2]C(N)CC#N	74.2
C-C	CSC[CH]N + [CH2]C#N	75.5
C-C	[CH2]SC + N#CC[CH]N	76.4
C-N	CSC[CH]CC#N + [NH2] (amino radical)	87.4
C-H	CSC[C](N)CC#N + [H] (hydrogen atom)	90.4
C-H	CS[CH]C(N)CC#N + [H] (hydrogen atom)	93.4
C-H	[CH2]SCC(N)CC#N + [H] (hydrogen atom)	94.0
C-H	CSCC(N)[CH]C#N + [H] (hydrogen atom)	94.6
N-H	CSCC([NH])CC#N + [H] (hydrogen atom)	102.3
C-C	[CH2]C(N)CSC + [C]#N	121.7

## CC(=O)OCCCOC(C)=O

bond	radicals formed	bond dissociation enthalpy (kcal/mol)
C-O	CC([O])=O + [CH2]CCOC(C)=O	90.7
C-C	[CH2]OC(C)=O + [CH2]COC(C)=O	91.8
C-C	[CH3] (methyl radical) + CC(=O)OCCCO[C]=O	95.2
C-H	CC(=O)O[CH]CCOC(C)=O + [H] (hydrogen atom)	98.4
C-H	[CH2]C(=O)OCCCOC(C)=O + [H] (hydrogen atom)	99.6
C-H	CC(=O)OC[CH]COC(C)=O + [H] (hydrogen atom)	100.7
C-O	C[C]=O (acetyl radical) + CC(=O)OCCC[O]	101.1